## Conformers of C#CCCOC(=S)CCC=C, calculated (gas phase, atoms numbered as in the SMILES, hydrogens last, from a machine-learned potential, ±0.4 kJ/mol)

{"conformer": "1", "shape": "C2-C3-C4-O5 -65°; C3-C4-O5-C6 177°; C4-O5-C6-S7 3°; O5-C6-C8-C9 58°; C6-C8-C9-C10 60°", "delta_e_kj_per_mol": 0.0}
{"conformer": "2", "shape": "C2-C3-C4-O5 175°; C3-C4-O5-C6 85°; C4-O5-C6-S7 2°; O5-C6-C8-C9 104°; C6-C8-C9-C10 -60°", "delta_e_kj_per_mol": 0.2}
{"conformer": "3", "shape": "C2-C3-C4-O5 65°; C3-C4-O5-C6 175°; C4-O5-C6-S7 2°; O5-C6-C8-C9 98°; C6-C8-C9-C10 -60°", "delta_e_kj_per_mol": 1.8}
{"conformer": "4", "shape": "C2-C3-C4-O5 -64°; C3-C4-O5-C6 176°; C4-O5-C6-S7 2°; O5-C6-C8-C9 74°; C6-C8-C9-C10 -177°", "delta_e_kj_per_mol": 2.7}
{"conformer": "5", "shape": "C2-C3-C4-O5 60°; C3-C4-O5-C6 82°; C4-O5-C6-S7 3°; O5-C6-C8-C9 82°; C6-C8-C9-C10 179°", "delta_e_kj_per_mol": 2.7}